Geometry and vibrations of CC(=O)[C@H]1CC[C@H](C(C)(C)C)C1, C11H20O (calculated, gas phase, Å, at the energy minimum):

32
CC(=O)[C@H]1CC[C@H](C(C)(C)C)C1 C11H20O
H 2.051 -0.391 -4.536
H 0.462 -2.420 1.710
H 0.810 0.850 -4.213
H -1.342 1.448 2.338
O 1.934 -1.249 -2.170
H 1.276 1.172 0.645
C -0.613 -0.534 1.792
C 1.743 0.406 -3.867
C -0.318 -0.249 0.309
C -0.585 0.729 2.651
H 0.189 -1.811 3.346
H -2.190 -1.466 2.946
C 1.064 0.327 -0.013
H -0.873 0.141 -2.442
H -1.272 1.681 0.140
H -0.394 -1.210 -0.216
H -0.790 0.467 3.691
H -2.783 -0.489 1.605
H -2.064 -2.073 1.293
H 1.427 -1.077 2.327
H 1.862 -0.404 0.095
C 1.591 -0.124 -2.463
C -1.995 -1.177 1.912
H 2.495 1.196 -3.868
C -1.245 0.735 -0.406
H -0.823 1.885 -2.232
H 1.436 1.797 -1.587
C 0.961 0.823 -1.462
C 0.430 -1.518 2.323
C -0.565 0.938 -1.760
H 0.388 1.219 2.623
H -2.268 0.378 -0.510

Vibrational wavenumbers, cm⁻¹: 25, 41, 58, 110, 134, 167, 229, 237, 250, 269, 278, 294, 320, 347, 377, 401, 453, 501, 531, 574, 593, 656, 756, 790, 844, 886, 914, 949, 949, 955, 958, 965, 989, 994, 1025, 1036, 1046, 1053, 1122, 1126, 1159, 1192, 1202, 1238, 1255, 1274, 1293, 1298, 1306, 1328, 1343, 1353, 1376, 1397, 1400, 1401, 1404, 1430, 1474, 1482, 1486, 1489, 1492, 1493, 1496, 1510, 1514, 1514, 1526, 1770, 2996, 3023, 3026, 3032, 3036, 3042, 3042, 3048, 3061, 3096, 3098, 3100, 3103, 3104, 3109, 3110, 3113, 3114, 3128, 3161
Zero-point energy: 763 kJ/mol
Entropy at 298.15 K (vibrations below 60 cm^-1 counted as 60): 480.5 J/(mol K)
Rotational constants (GHz): 1.846, 0.519, 0.472